## Computed enthalpies of homolysis (isolated molecules, 298.15 K, some bonds left out, machine-learned potential, ±1.8 kJ/mol)

### O=C(O)NCF

{"bond": "N-H", "radicals_formed": "O=C(O)[N]CF + [H] (hydrogen atom)", "enthalpy_of_homolysis_kj_per_mol": 466.5}
{"bond": "O-H", "radicals_formed": "[O]C(=O)NCF + [H] (hydrogen atom)", "enthalpy_of_homolysis_kj_per_mol": 465.3}
{"bond": "C-O", "radicals_formed": "O=[C]NCF + [OH] (hydroxyl radical)", "enthalpy_of_homolysis_kj_per_mol": 461.9}
{"bond": "C-F", "radicals_formed": "[CH2]NC(=O)O + [F] (fluorine atom)", "enthalpy_of_homolysis_kj_per_mol": 461.5}
{"bond": "C-N", "radicals_formed": "[NH]C(=O)O + [CH2]F", "enthalpy_of_homolysis_kj_per_mol": 428.8}
{"bond": "C-N", "radicals_formed": "O=[C]O + [NH]CF", "enthalpy_of_homolysis_kj_per_mol": 422.5}
{"bond": "C-H", "radicals_formed": "O=C(O)N[CH]F + [H] (hydrogen atom)", "enthalpy_of_homolysis_kj_per_mol": 418.0}

### COCC(O)O

{"bond": "O-H", "radicals_formed": "COCC([O])O + [H] (hydrogen atom)", "enthalpy_of_homolysis_kj_per_mol": 438.2}
{"bond": "C-O", "radicals_formed": "COC[CH]O + [OH] (hydroxyl radical)", "enthalpy_of_homolysis_kj_per_mol": 411.3}
{"bond": "C-H", "radicals_formed": "CO[CH]C(O)O + [H] (hydrogen atom)", "enthalpy_of_homolysis_kj_per_mol": 406.3}
{"bond": "C-H", "radicals_formed": "[CH2]OCC(O)O + [H] (hydrogen atom)", "enthalpy_of_homolysis_kj_per_mol": 405.6}
{"bond": "C-H", "radicals_formed": "COC[C](O)O + [H] (hydrogen atom)", "enthalpy_of_homolysis_kj_per_mol": 397.4}
{"bond": "C-C", "radicals_formed": "[CH2]OC + O[CH]O", "enthalpy_of_homolysis_kj_per_mol": 367.6}
{"bond": "C-O", "radicals_formed": "C[O] (methoxy radical) + [CH2]C(O)O", "enthalpy_of_homolysis_kj_per_mol": 362.3}
{"bond": "C-O", "radicals_formed": "[CH3] (methyl radical) + [O]CC(O)O", "enthalpy_of_homolysis_kj_per_mol": 350.0}

### O=NOC[N+](=O)[O-]

{"bond": "C-O", "radicals_formed": "[O]N=O + [CH2][N+](=O)[O-]", "enthalpy_of_homolysis_kj_per_mol": 242.2}
{"bond": "C-N", "radicals_formed": "[CH2]ON=O + O=[N+][O-]", "enthalpy_of_homolysis_kj_per_mol": 238.2}
{"bond": "N-O", "radicals_formed": "[N]=O + [O]C[N+](=O)[O-]", "enthalpy_of_homolysis_kj_per_mol": 168.9}

### COCN=CCC=O

{"bond": "C-H", "radicals_formed": "COCN=[C]CC=O + [H] (hydrogen atom)", "enthalpy_of_homolysis_kj_per_mol": 411.1}
{"bond": "C-H", "radicals_formed": "[CH2]OCN=CCC=O + [H] (hydrogen atom)", "enthalpy_of_homolysis_kj_per_mol": 405.1}
{"bond": "C-H", "radicals_formed": "COCN=CC[C]=O + [H] (hydrogen atom)", "enthalpy_of_homolysis_kj_per_mol": 375.1}
{"bond": "C-H", "radicals_formed": "COCN=C[CH]C=O + [H] (hydrogen atom)", "enthalpy_of_homolysis_kj_per_mol": 352.4}
{"bond": "C-C", "radicals_formed": "[CH]=NCOC + [CH2]C=O", "enthalpy_of_homolysis_kj_per_mol": 345.4}
{"bond": "C-O", "radicals_formed": "[CH3] (methyl radical) + [O]CN=CCC=O", "enthalpy_of_homolysis_kj_per_mol": 344.1}
{"bond": "C-H", "radicals_formed": "CO[CH]N=CCC=O + [H] (hydrogen atom)", "enthalpy_of_homolysis_kj_per_mol": 334.0}
{"bond": "C-O", "radicals_formed": "C[O] (methoxy radical) + [CH2]N=CCC=O", "enthalpy_of_homolysis_kj_per_mol": 317.8}
{"bond": "C-N", "radicals_formed": "[CH2]OC + [N]=CCC=O", "enthalpy_of_homolysis_kj_per_mol": 311.5}
{"bond": "C-C", "radicals_formed": "[CH2]C=NCOC + [CH]=O (formyl radical)", "enthalpy_of_homolysis_kj_per_mol": 297.8}

### CC(=O)CC(O)C(C)O

{"bond": "O-H", "radicals_formed": "CC(=O)CC(O)C(C)[O] + [H] (hydrogen atom)", "enthalpy_of_homolysis_kj_per_mol": 452.2}
{"bond": "O-H", "radicals_formed": "CC(=O)CC([O])C(C)O + [H] (hydrogen atom)", "enthalpy_of_homolysis_kj_per_mol": 449.4}
{"bond": "C-H", "radicals_formed": "[CH2]C(O)C(O)CC(C)=O + [H] (hydrogen atom)", "enthalpy_of_homolysis_kj_per_mol": 427.1}
{"bond": "C-O", "radicals_formed": "C[CH]C(O)CC(C)=O + [OH] (hydroxyl radical)", "enthalpy_of_homolysis_kj_per_mol": 411.1}
{"bond": "C-O", "radicals_formed": "CC(=O)C[CH]C(C)O + [OH] (hydroxyl radical)", "enthalpy_of_homolysis_kj_per_mol": 410.7}
{"bond": "C-H", "radicals_formed": "[CH2]C(=O)CC(O)C(C)O + [H] (hydrogen atom)", "enthalpy_of_homolysis_kj_per_mol": 403.9}
{"bond": "C-H", "radicals_formed": "CC(=O)C[C](O)C(C)O + [H] (hydrogen atom)", "enthalpy_of_homolysis_kj_per_mol": 397.1}
{"bond": "C-H", "radicals_formed": "CC(=O)[CH]C(O)C(C)O + [H] (hydrogen atom)", "enthalpy_of_homolysis_kj_per_mol": 394.3}
{"bond": "C-H", "radicals_formed": "C[C](O)C(O)CC(C)=O + [H] (hydrogen atom)", "enthalpy_of_homolysis_kj_per_mol": 394.1}
{"bond": "C-C", "radicals_formed": "CC(=O)CC(O)[CH]O + [CH3] (methyl radical)", "enthalpy_of_homolysis_kj_per_mol": 365.0}
{"bond": "C-C", "radicals_formed": "C[C]=O (acetyl radical) + [CH2]C(O)C(C)O", "enthalpy_of_homolysis_kj_per_mol": 364.2}
{"bond": "C-C", "radicals_formed": "[CH3] (methyl radical) + CC(O)C(O)C[C]=O", "enthalpy_of_homolysis_kj_per_mol": 360.5}
{"bond": "C-C", "radicals_formed": "CC(=O)C[CH]O + C[CH]O", "enthalpy_of_homolysis_kj_per_mol": 355.9}
{"bond": "C-C", "radicals_formed": "[CH2]C(C)=O + CC(O)[CH]O", "enthalpy_of_homolysis_kj_per_mol": 355.7}